# Bond lengths and angles of O=[N+]([O-])[C@]1(CCCc2cnc(Cl)nc2)C[C@@H]2CCCC[C@H]2CCO1, computed (isolated molecules, atoms numbered as in the SMILES, hydrogens last)

bond	length (Å)
O1=N2	1.217
N2-O3	1.222
N2-C4	1.560
C4-C5	1.523
C5-C6	1.528
C6-C7	1.537
C7-C8	1.501
C8:C9	1.390
C9:N10	1.335
N10:C11	1.324
C11-Cl12	1.727
C11:N13	1.324
N13:C14	1.335
C4-C15	1.528
C15-C16	1.534
C16-C17	1.531
C17-C18	1.522
C18-C19	1.522
C19-C20	1.521
C20-C21	1.530
C21-C22	1.527
C22-C23	1.514
C23-O24	1.433
O24-C4	1.372
C14:C8	1.391
C21-C16	1.536

angle	value (degrees)
O1-N2-O3	125.4
O1-N2-C4	118.4
O3-N2-C4	116.1
N2-C4-C5	106.0
N2-C4-C15	106.0
N2-C4-O24	108.3
C5-C4-C15	112.0
C5-C4-O24	108.9
C15-C4-O24	115.1
C4-C5-C6	116.7
C5-C6-C7	116.6
C6-C7-C8	112.8
C7-C8-C9	122.1
C7-C8-C14	123.0